# Conformers, computed (gas phase, atoms numbered as in the SMILES, hydrogens last, ±0.4 kJ/mol)

## COCc1cccc(COc2nccc3nnoc23)n1

conformer	shape	relative energy (kJ/mol)
1	C1-O2-C3-C4 178°; O2-C3-C4-C5 -1°; C7-C8-C9-O10 -18°; C8-C9-O10-C11 -76°; C9-O10-C11-N12 -1°	0.0
2	C1-O2-C3-C4 -77°; O2-C3-C4-C5 -23°; C7-C8-C9-O10 1°; C8-C9-O10-C11 -179°; C9-O10-C11-N12 0°	1.1
3	C1-O2-C3-C4 75°; O2-C3-C4-C5 26°; C7-C8-C9-O10 -14°; C8-C9-O10-C11 -77°; C9-O10-C11-N12 -1°	1.6
4	C1-O2-C3-C4 179°; O2-C3-C4-C5 1°; C7-C8-C9-O10 106°; C8-C9-O10-C11 -81°; C9-O10-C11-N12 -3°	3.7

## COCc1ccccc1C#CC#N

conformer	shape	relative energy (kJ/mol)
1	C1-O2-C3-C4 180°; O2-C3-C4-C5 0°	0.0
2	C1-O2-C3-C4 77°; O2-C3-C4-C5 23°	2.5
3	C1-O2-C3-C4 -171°; O2-C3-C4-C5 -107°	3.5
4	C1-O2-C3-C4 -69°; O2-C3-C4-C5 113°	4.7

## COCc1ccnnc1

conformer	shape	relative energy (kJ/mol)
1	C1-O2-C3-C4 -180°; O2-C3-C4-C5 1°	0.0
2	C1-O2-C3-C4 73°; O2-C3-C4-C5 36°	1.9
3	C1-O2-C3-C4 70°; O2-C3-C4-C5 -139°	3.0
4	C1-O2-C3-C4 -180°; O2-C3-C4-C5 -176°	3.1

## COCc1cnc(F)c(CCO)c1

conformer	shape	relative energy (kJ/mol)
1	C1-O2-C3-C4 -70°; O2-C3-C4-C5 129°; C7-C9-C10-C11 -79°; C9-C10-C11-O12 -63°; C10-C11-O12-H24 65°	0.0
2	C1-O2-C3-C4 68°; O2-C3-C4-C5 -127°; C7-C9-C10-C11 -83°; C9-C10-C11-O12 -64°; C10-C11-O12-H24 174°	1.3
3	C1-O2-C3-C4 -70°; O2-C3-C4-C5 -46°; C7-C9-C10-C11 -80°; C9-C10-C11-O12 -62°; C10-C11-O12-H24 69°	2.7
4	C1-O2-C3-C4 -69°; O2-C3-C4-C5 -50°; C7-C9-C10-C11 84°; C9-C10-C11-O12 65°; C10-C11-O12-H24 -175°	3.5
5	C1-O2-C3-C4 -178°; O2-C3-C4-C5 -141°; C7-C9-C10-C11 -78°; C9-C10-C11-O12 -179°; C10-C11-O12-H24 -69°	4.4

## COCc1cnc(N(NCO)C(N)=O)o1

conformer	shape	relative energy (kJ/mol)
1	C1-O2-C3-C4 -64°; O2-C3-C4-C5 -88°; N6-C7-N8-N9 -179°; C7-N8-N9-C10 -102°; N8-N9-C10-O11 75°; hydrogen bond N13-H···N6 1.92 Å	0.0
2	C1-O2-C3-C4 69°; O2-C3-C4-C5 -112°; N6-C7-N8-N9 -173°; C7-N8-N9-C10 -101°; N8-N9-C10-O11 175°; hydrogen bond N13-H···N6 1.93 Å	5.3
3	C1-O2-C3-C4 -176°; O2-C3-C4-C5 -110°; N6-C7-N8-N9 32°; C7-N8-N9-C10 -71°; N8-N9-C10-O11 88°; hydrogen bond O11-H···N6 1.88 Å	7.5
4	C1-O2-C3-C4 177°; O2-C3-C4-C5 106°; N6-C7-N8-N9 -175°; C7-N8-N9-C10 -103°; N8-N9-C10-O11 175°; hydrogen bond N13-H···N6 1.92 Å	8.6

## COCc1cnccc1C[C@](O)(/C=C(/N)OC)OC(F)(F)F

conformer	shape	relative energy (kJ/mol)
1	C1-O2-C3-C4 176°; O2-C3-C4-C5 94°; C8-C9-C10-C11 -90°; C9-C10-C11-O12 -73°; C10-C11-O12-H33 41°; hydrogen bond O12-H···O2 1.82 Å	0.0
2	C1-O2-C3-C4 -176°; O2-C3-C4-C5 61°; C8-C9-C10-C11 -84°; C9-C10-C11-O12 68°; C10-C11-O12-H33 -140°; hydrogen bond N15-H···O2 2.08 Å	2.1
3	C1-O2-C3-C4 70°; O2-C3-C4-C5 -110°; C8-C9-C10-C11 10°; C9-C10-C11-O12 -176°; C10-C11-O12-H33 -168°	7.2
4	C1-O2-C3-C4 -180°; O2-C3-C4-C5 1°; C8-C9-C10-C11 -78°; C9-C10-C11-O12 65°; C10-C11-O12-H33 -131°	7.6
5	C1-O2-C3-C4 67°; O2-C3-C4-C5 -112°; C8-C9-C10-C11 -86°; C9-C10-C11-O12 -55°; C10-C11-O12-H33 -159°	11.6